Conformers of C[P@@](CCC[C@H]1CN[C@H]2C[C@@H]12)[C@H]1NCC[C@@H]1C=O (calculated, gas phase, atoms numbered as in the SMILES, hydrogens last, ±0.004 eV):

conformer: shape | relative energy (eV)
1: C1-P2-C3-C4 162°; P2-C3-C4-C5 58°; C3-C4-C5-C6 -178°; C4-C5-C6-C7 62°; C1-P2-C12-N13 -51° | 0.000
2: C1-P2-C3-C4 -74°; P2-C3-C4-C5 -179°; C3-C4-C5-C6 177°; C4-C5-C6-C7 62°; C1-P2-C12-N13 70° | 0.043
3: C1-P2-C3-C4 -78°; P2-C3-C4-C5 -177°; C3-C4-C5-C6 -65°; C4-C5-C6-C7 -178°; C1-P2-C12-N13 67° | 0.044
4: C1-P2-C3-C4 -94°; P2-C3-C4-C5 62°; C3-C4-C5-C6 176°; C4-C5-C6-C7 177°; C1-P2-C12-N13 -50° | 0.078
5: C1-P2-C3-C4 177°; P2-C3-C4-C5 65°; C3-C4-C5-C6 -179°; C4-C5-C6-C7 178°; C1-P2-C12-N13 -48° | 0.113